A distorted molecule: calculated positions (pm) and forces (nN, ±0.014); atoms in the order of the SMILES, hydrogens last

c1cc(CC2CCC2)cc([C@@H]2CO2)c1

Energy above the relaxed shape: 1187 zJ

atom x y z Fx Fy Fz
C1 -57.1 293.4 -117.4 8.464 -10.232 2.236
C2 66.6 198.7 -94.0 -13.638 -2.591 -2.655
C3 37.9 56.1 -97.4 8.068 4.689 -0.525
C4 178.1 -31.4 -83.6 -17.555 -4.036 14.161
C5 197.2 -38.5 80.1 3.834 -2.266 -9.756
C6 101.4 -107.1 167.9 7.445 0.350 1.817
C7 237.7 -172.2 231.5 -7.798 1.885 11.310
C8 306.9 -137.5 118.9 0.187 -3.390 -9.777
C9 -89.1 7.1 -115.9 1.517 0.979 2.377
C10 -199.4 86.5 -106.6 7.101 4.262 -2.166
C11 -323.4 27.6 -111.7 -8.782 9.346 -8.243
C12 -375.4 -63.3 -31.5 -10.155 -9.189 13.383
O13 -342.5 -108.6 -151.2 1.875 -1.069 -5.660
C14 -171.3 226.7 -118.5 -10.579 1.829 0.002
H15 -39.8 392.0 -111.0 0.135 5.363 -0.248
H16 151.4 247.0 -81.2 6.859 2.373 0.949
H17 235.7 10.7 -139.3 11.858 7.628 -9.176
H18 153.3 -127.8 -112.3 -0.255 -3.158 -1.328
H19 238.8 53.7 96.9 0.055 4.082 2.468
H20 34.9 -51.6 216.8 -3.658 3.802 4.165
H21 50.0 -180.3 126.8 -3.450 -5.595 -4.098
H22 260.2 -106.5 321.2 0.110 -0.986 -1.460
H23 217.4 -267.1 275.2 0.815 -1.846 -0.333
H24 400.8 -107.8 116.1 7.082 3.650 1.691
H25 330.6 -223.8 47.8 -2.448 0.922 0.507
H26 -94.4 -94.6 -103.7 -0.973 -3.951 -0.507
H27 -419.4 98.2 -155.6 4.817 -2.504 1.284
H28 -316.3 -109.8 45.5 0.409 0.297 1.071
H29 -499.0 -80.5 1.6 5.367 1.772 -1.608
H30 -270.2 294.3 -124.8 3.293 -2.422 0.121